Deprotonation enthalpies of C#Cc1ccccc1S (calculated, gas phase, 298.15 K, ±0.02 eV)

| ion formed | atom | deprotonation enthalpy (eV) |
| --- | --- | --- |
| C#Cc1ccccc1[S-] | S | 14.661 |
| [C-]#Cc1ccccc1S | C | 15.714 |